Enthalpies of homolysis (calculated, isolated molecules, 298.15 K, some bonds left out, ±2 kJ/mol)

NNC(=NO)N1CC(NC(=O)n2cccn2)CN1:

| bond | radicals formed | enthalpy of homolysis (kJ/mol) |
| --- | --- | --- |
| N-N | [NH2] + [NH]C(=NO)N1CC(NC(=O)n2cccn2)CN1 | 230 |
| C-N | [NH]N + O=C(NC1CNN([C]=NO)C1)n1cccn1 | 349 |
| N-O | [N]=C(NN)N1CC(NC(=O)n2cccn2)CN1 + [OH] | 258 |
| C-N | NN[C]=NO + O=C(NC1C[N]NC1)n1cccn1 | 319 |
| C-N | [NH]C1CNN(C(=NO)NN)C1 + O=[C]n1cccn1 | 439 |
| C-N | NNC(=NO)N1CC(N[C]=O)CN1 + C1=C[N]N=C1 | 429 |
| N-H | [NH]NC(=NO)N1CC(NC(=O)n2cccn2)CN1 + [H] | 343 |
| N-H | N[N]C(=NO)N1CC(NC(=O)n2cccn2)CN1 + [H] | 336 |
| O-H | NNC(=N[O])N1CC(NC(=O)n2cccn2)CN1 + [H] | 350 |
| C-H | NNC(=NO)N1[CH]C(NC(=O)n2cccn2)CN1 + [H] | 387 |
| C-H | NNC(=NO)N1C[C](NC(=O)n2cccn2)CN1 + [H] | 394 |
| N-H | NNC(=NO)N1CC([N]C(=O)n2cccn2)CN1 + [H] | 466 |
| C-H | NNC(=NO)N1CC(NC(=O)n2[c]ccn2)CN1 + [H] | 509 |
| C-H | NNC(=NO)N1CC(NC(=O)n2c[c]cn2)CN1 + [H] | 506 |
| C-H | NNC(=NO)N1CC(NC(=O)n2cc[c]n2)CN1 + [H] | 490 |
| C-H | NNC(=NO)N1CC(NC(=O)n2cccn2)[CH]N1 + [H] | 402 |
| N-H | NNC(=NO)N1CC(NC(=O)n2cccn2)C[N]1 + [H] | 320 |

[O-][N+]#CO:

| bond | radicals formed | enthalpy of homolysis (kJ/mol) |
| --- | --- | --- |
| C-O | [C]#[N+][O-] + [OH] | 361 |
| O-H | [O]C#[N+][O-] + [H] | 237 |

CCCCc1ccccc1:

| bond | radicals formed | enthalpy of homolysis (kJ/mol) |
| --- | --- | --- |
| C-C | [CH3] + [CH2]CCc1ccccc1 | 374 |
| C-C | [CH2]C + [CH2]Cc1ccccc1 | 373 |
| C-C | [CH2]CC + [CH2]c1ccccc1 | 323 |
| C-C | [CH2]CCC + [c]1ccccc1 | 429 |
| C-H | [CH2]CCCc1ccccc1 + [H] | 423 |
| C-H | C[CH]CCc1ccccc1 + [H] | 413 |
| C-H | CC[CH]Cc1ccccc1 + [H] | 416 |
| C-H | CCC[CH]c1ccccc1 + [H] | 368 |
| C-H | CCCCc1[c]cccc1 + [H] | 470 |
| C-H | CCCCc1c[c]ccc1 + [H] | 470 |
| C-H | CCCCc1cc[c]cc1 + [H] | 472 |

C=CCN(C)C(=O)CN:

| bond | radicals formed | enthalpy of homolysis (kJ/mol) |
| --- | --- | --- |
| C-C | [CH]=C + [CH2]N(C)C(=O)CN | 388 |
| C-N | [CH2]C=C + C[N]C(=O)CN | 315 |
| C-N | C=CC[N]C(=O)CN + [CH3] | 375 |
| C-N | C=CC[N]C + NC[C]=O | 381 |
| C-C | C=CCN(C)[C]=O + [CH2]N | 331 |
| C-N | [CH2]C(=O)N(C)CC=C + [NH2] | 348 |
| C-H | [CH]=CCN(C)C(=O)CN + [H] | 469 |
| C-H | C=[C]CN(C)C(=O)CN + [H] | 456 |
| C-H | C=C[CH]N(C)C(=O)CN + [H] | 346 |
| C-H | [CH2]N(CC=C)C(=O)CN + [H] | 389 |
| C-H | C=CCN(C)C(=O)[CH]N + [H] | 341 |
| N-H | C=CCN(C)C(=O)C[NH] + [H] | 417 |

COC(=O)ON=Cc1ccco1:

| bond | radicals formed | enthalpy of homolysis (kJ/mol) |
| --- | --- | --- |
| C-O | [CH3] + [O]C(=O)ON=Cc1ccco1 | 364 |
| C-O | C[O] + O=[C]ON=Cc1ccco1 | 420 |
| C-O | CO[C]=O + [O]N=Cc1ccco1 | 310 |
| N-O | COC([O])=O + [N]=Cc1ccco1 | 222 |
| C-C | [CH]=NOC(=O)OC + [c]1ccco1 | 507 |
| C-H | [CH2]OC(=O)ON=Cc1ccco1 + [H] | 422 |
| C-H | COC(=O)ON=[C]c1ccco1 + [H] | 440 |
| C-H | COC(=O)ON=Cc1[c]cco1 + [H] | 505 |
| C-H | COC(=O)ON=Cc1c[c]co1 + [H] | 503 |
| C-H | COC(=O)ON=Cc1cc[c]o1 + [H] | 502 |

C#Cc1ccc2nc(C#C)[nH]c2c1:

| bond | radicals formed | enthalpy of homolysis (kJ/mol) |
| --- | --- | --- |
| C-C | [C]#C + C#Cc1nc2cc[c]cc2[nH]1 | 587 |
| C-C | C#Cc1ccc2n[c][nH]c2c1 + [C]#C | 594 |
| C-H | [C]#Cc1ccc2nc(C#C)[nH]c2c1 + [H] | 541 |
| C-H | C#Cc1[c]cc2nc(C#C)[nH]c2c1 + [H] | 479 |
| C-H | C#Cc1c[c]c2nc(C#C)[nH]c2c1 + [H] | 481 |
| C-H | [C]#Cc1nc2ccc(C#C)cc2[nH]1 + [H] | 543 |
| N-H | C#CC1=Nc2ccc(C#C)cc2[N]1 + [H] | 411 |
| C-H | C#Cc1[c]c2[nH]c(C#C)nc2cc1 + [H] | 481 |

CCNS(=O)(=O)CO:

| bond | radicals formed | enthalpy of homolysis (kJ/mol) |
| --- | --- | --- |
| C-C | [CH3] + [CH2]NS(=O)(=O)CO | 358 |
| C-N | [CH2]C + [NH]S(=O)(=O)CO | 378 |
| N-S | CC[NH] + O=[S](=O)CO | 313 |
| C-S | CCN[S](=O)=O + [CH2]O | 296 |
| C-O | [CH2]S(=O)(=O)NCC + [OH] | 403 |
| C-H | [CH2]CNS(=O)(=O)CO + [H] | 428 |
| C-H | C[CH]NS(=O)(=O)CO + [H] | 394 |
| N-H | CC[N]S(=O)(=O)CO + [H] | 425 |
| C-H | CCNS(=O)(=O)[CH]O + [H] | 394 |
| O-H | CCNS(=O)(=O)C[O] + [H] | 456 |

CC(=O)OC1CCCC(C(C)C)O1:

| bond | radicals formed | enthalpy of homolysis (kJ/mol) |
| --- | --- | --- |
| C-C | [CH3] + CC(C)C1CCCC(O[C]=O)O1 | 390 |
| C-O | C[C]=O + CC(C)C1CCCC([O])O1 | 408 |
| C-O | CC([O])=O + CC(C)C1CCC[CH]O1 | 382 |
| C-C | CC(=O)OC1CCC[CH]O1 + C[CH]C | 366 |
| C-C | C[CH]C1CCCC(OC(C)=O)O1 + [CH3] | 373 |
| C-H | [CH2]C(=O)OC1CCCC(C(C)C)O1 + [H] | 412 |
| C-H | CC(=O)O[C]1CCCC(C(C)C)O1 + [H] | 409 |
| C-H | CC(=O)OC1C[CH]CC(C(C)C)O1 + [H] | 414 |
| C-H | CC(=O)OC1CC[CH]C(C(C)C)O1 + [H] | 421 |
| C-H | CC(=O)OC1CCC[C](C(C)C)O1 + [H] | 399 |
| C-H | C[C](C)C1CCCC(OC(C)=O)O1 + [H] | 409 |
| C-H | [CH2]C(C)C1CCCC(OC(C)=O)O1 + [H] | 426 |